Calculated bonds broken and formed (isolated molecules, 298.15 K, bond dissociation enthalpies in kcal/mol, from a machine-learned potential, ±0.4 kcal/mol)

NC1(Cl)CCC1 + O -> NC1(O)CCC1 + Cl: ΔH 3.8 kcal/mol
  broken: C-Cl in NC1(Cl)CCC1 84.8, O-H in O 118.6
  formed: C-O in NC1(O)CCC1 96.6, Cl-H in Cl 103.0

NC1(Cl)CCCC1 + C -> CC1CCC(N)(Cl)C1 + [H][H]: ΔH 11.0 kcal/mol
  broken: C-H in NC1(Cl)CCCC1 97.1, C-H in C 104.7
  formed: C-C in CC1CCC(N)(Cl)C1 86.7, H-H in [H][H] 104.1